Bonds broken and formed, computed (isolated molecules, 298.15 K, bond dissociation enthalpies in kcal/mol, ±0.5 kcal/mol)

FC(F)(F)n1cccc1 + ClCl (chlorine) → Cl (hydrogen chloride) + FC(F)(F)n1ccc(Cl)c1; broken H-C in FC(F)(F)n1cccc1 119.8, Cl-Cl in ClCl (chlorine) 57.8; formed H-Cl in Cl (hydrogen chloride) 103.0, C-Cl in FC(F)(F)n1ccc(Cl)c1 100.9; ΔH 177.6 - 203.9 = -26.3 kcal/mol